Conformers, calculated (gas phase, atoms numbered as in the SMILES, hydrogens last, from a machine-learned potential, ±0.4 kJ/mol)

C=C(C)/C(=C/c1ccc(OC)cc1)C1CC1:

conformer  shape                                                                      ΔE (kJ/mol)
1          C1-C2-C4-C5 46°; C4-C5-C6-C7 151°; C8-C9-O10-C11 0°; C2-C4-C14-C15 127°    0.0
2          C1-C2-C4-C5 47°; C4-C5-C6-C7 151°; C8-C9-O10-C11 179°; C2-C4-C14-C15 126°  0.2

C=C(C)/C=C(/C(=C)C)C1CC1:

conformer  shape                                                   ΔE (kJ/mol)
1          C1-C2-C4-C5 42°; C4-C5-C6-C7 174°; C4-C5-C9-C10 115°    0.0
2          C1-C2-C4-C5 -158°; C4-C5-C6-C7 172°; C4-C5-C9-C10 117°  3.3
3          C1-C2-C4-C5 38°; C4-C5-C6-C7 76°; C4-C5-C9-C10 -111°    6.1
4          C1-C2-C4-C5 173°; C4-C5-C6-C7 54°; C4-C5-C9-C10 -77°    6.5
5          C1-C2-C4-C5 54°; C4-C5-C6-C7 -96°; C4-C5-C9-C10 139°    11.1

C=C(C)/C=C(\C(=C)C)C1CC1:

conformer  shape                                                  ΔE (kJ/mol)
1          C1-C2-C4-C5 173°; C4-C5-C6-C7 -65°; C4-C5-C9-C10 114°  0.0
2          C1-C2-C4-C5 50°; C4-C5-C6-C7 64°; C4-C5-C9-C10 90°     2.6
3          C1-C2-C4-C5 -41°; C4-C5-C6-C7 116°; C4-C5-C9-C10 20°   2.6